**Bond strengths (calculated, gas phase, 298.15 K, some bonds left out, ±0.5 kcal/mol)**

CNS(=O)(=O)CO:

bond: radicals formed, bond dissociation enthalpy (kcal/mol)
- O-H: CNS(=O)(=O)C[O] + [H], 109.1
- N-H: C[N]S(=O)(=O)CO + [H], 101.5
- C-O: [CH2]S(=O)(=O)NC + [OH], 96.7
- C-H: [CH2]NS(=O)(=O)CO + [H], 95.7
- C-H: CNS(=O)(=O)[CH]O + [H], 93.8
- C-N: [CH3] + [NH]S(=O)(=O)CO, 89.4
- N-S: C[NH] + O=[S](=O)CO, 74.7
- C-S: CN[S](=O)=O + [CH2]O, 71.0

O=C(NC1CCCSCC1)NS(=O)(=O)c1c(C(F)(F)F)noc1F:

- C-F: O=C(NC1CCCSCC1)NS(=O)(=O)c1[c]onc1C(F)(F)F + [F], 129.2
- C-F: O=C(NC1CCCSCC1)NS(=O)(=O)c1c([C](F)F)noc1F + [F], 118.8
- C-C: O=C(NC1CCCSCC1)NS(=O)(=O)c1[c]noc1F + F[C](F)F, 108.9
- N-H: O=C([N]S(=O)(=O)c1c(C(F)(F)F)noc1F)NC1CCCSCC1 + [H], 108.3
- N-H: O=C([N]C1CCCSCC1)NS(=O)(=O)c1c(C(F)(F)F)noc1F + [H], 106.1
- C-N: O=[C]NS(=O)(=O)c1c(C(F)(F)F)noc1F + [NH]C1CCCSCC1, 101.9
- C-N: O=[C]NC1CCCSCC1 + [NH]S(=O)(=O)c1c(C(F)(F)F)noc1F, 97.1
- C-H: O=C(NC1[CH]CCSCC1)NS(=O)(=O)c1c(C(F)(F)F)noc1F + [H], 96.2
- C-H: O=C(NC1[CH]CSCCC1)NS(=O)(=O)c1c(C(F)(F)F)noc1F + [H], 95.8
- C-H: O=C(NC1C[CH]CSCC1)NS(=O)(=O)c1c(C(F)(F)F)noc1F + [H], 95.4
- C-N: [NH]C(=O)NS(=O)(=O)c1c(C(F)(F)F)noc1F + [CH]1CCCSCC1, 94.9
- C-H: O=C(N[C]1CCCSCC1)NS(=O)(=O)c1c(C(F)(F)F)noc1F + [H], 91.9
- C-H: O=C(NC1C[CH]SCCC1)NS(=O)(=O)c1c(C(F)(F)F)noc1F + [H], 91.8
- C-S: O=C(NC1CCCSCC1)N[S](=O)=O + Fc1[c]c(C(F)(F)F)no1, 90.6
- C-H: O=C(NC1CC[CH]SCC1)NS(=O)(=O)c1c(C(F)(F)F)noc1F + [H], 90.3
- N-S: [NH]C(=O)NC1CCCSCC1 + O=[S](=O)c1c(C(F)(F)F)noc1F, 80.7

CC(=O)OCNC(=O)C(N)O:

- N-H: CC(=O)OC[N]C(=O)C(N)O + [H], 114.7
- O-H: CC(=O)OCNC(=O)C(N)[O] + [H], 108.4
- C-N: CC(=O)OC[NH] + NC(O)[C]=O, 104.7
- N-H: CC(=O)OCNC(=O)C([NH])O + [H], 102.9
- C-N: [CH2]OC(C)=O + [NH]C(=O)C(N)O, 102.6
- C-O: C[C]=O + NC(O)C(=O)NC[O], 100.5
- C-H: [CH2]C(=O)OCNC(=O)C(N)O + [H], 98.5
- C-H: CC(=O)O[CH]NC(=O)C(N)O + [H], 98.4
- C-C: [CH3] + NC(O)C(=O)NCO[C]=O, 95.2
- C-O: CC(=O)OCNC(=O)[CH]N + [OH], 88.1
- C-C: CC(=O)OCN[C]=O + N[CH]O, 87.6
- C-O: CC([O])=O + [CH2]NC(=O)C(N)O, 85.1
- C-H: CC(=O)OCNC(=O)[C](N)O + [H], 84.0
- C-N: CC(=O)OCNC(=O)[CH]O + [NH2], 79.1

COc1cccc2cc(CO)[nH]c12:

- C-H: COc1cccc2[c]c(CO)[nH]c12 + [H], 119.8
- C-H: COc1cc[c]c2cc(CO)[nH]c12 + [H], 113.9
- C-H: COc1[c]ccc2cc(CO)[nH]c12 + [H], 113.2
- C-H: COc1c[c]cc2cc(CO)[nH]c12 + [H], 112.8
- C-C: COc1cccc2c[c][nH]c12 + [CH2]O, 107.7
- O-H: COc1cccc2cc(C[O])[nH]c12 + [H], 105.6
- C-O: C[O] + OCc1cc2ccc[c]c2[nH]1, 102.7
- C-H: [CH2]Oc1cccc2cc(CO)[nH]c12 + [H], 97.9
- N-H: COc1cccc2c1[N]C(CO)=C2 + [H], 94.3
- C-H: COc1cccc2cc([CH]O)[nH]c12 + [H], 83.1
- C-O: [CH2]c1cc2cccc(OC)c2[nH]1 + [OH], 79.5
- C-O: [CH3] + [O]c1cccc2cc(CO)[nH]c12, 58.1

CC1SCC(CO)S1:

- O-H: CC1SCC(C[O])S1 + [H], 105.0
- C-H: [CH2]C1SCC(CO)S1 + [H], 100.8
- C-O: [CH2]C1CSC(C)S1 + [OH], 94.7
- C-H: CC1SCC([CH]O)S1 + [H], 93.7
- C-H: CC1SC[C](CO)S1 + [H], 92.3
- C-H: CC1S[CH]C(CO)S1 + [H], 91.9
- C-H: C[C]1SCC(CO)S1 + [H], 86.8
- C-C: CC1S[CH]CS1 + [CH2]O, 80.1
- C-C: [CH3] + OCC1CS[CH]S1, 77.3

CC(C)(C)CC(N)(O)S:

- C-H: [CH2]C(C)(C)CC(N)(O)S + [H], 100.6
- N-H: CC(C)(C)CC([NH])(O)S + [H], 98.8
- C-H: CC(C)(C)[CH]C(N)(O)S + [H], 97.6
- C-O: CC(C)(C)C[C](N)S + [OH], 87.1
- S-H: CC(C)(C)CC(N)(O)[S] + [H], 86.8
- C-C: [CH3] + C[C](C)CC(N)(O)S, 83.1
- C-C: C[C](C)C + [CH2]C(N)(O)S, 82.3
- C-N: CC(C)(C)C[C](O)S + [NH2], 80.8
- C-C: [CH2]C(C)(C)C + N[C](O)S, 79.3
- C-S: CC(C)(C)C[C](N)O + [SH], 67.9

CC(=O)ONCOc1ccccc1:

- C-H: CC(=O)ONCOc1cc[c]cc1 + [H], 113.6
- C-H: CC(=O)ONCOc1c[c]ccc1 + [H], 112.7
- C-H: CC(=O)ONCOc1[c]cccc1 + [H], 112.1
- C-O: CC(=O)ONC[O] + [c]1ccccc1, 101.8
- C-H: [CH2]C(=O)ONCOc1ccccc1 + [H], 99.4
- C-C: [CH3] + O=[C]ONCOc1ccccc1, 95.6
- N-H: CC(=O)O[N]COc1ccccc1 + [H], 92.4
- C-N: CC(=O)O[NH] + [CH2]Oc1ccccc1, 76.6
- C-O: C[C]=O + [O]NCOc1ccccc1, 71.5
- C-O: [CH2]NOC(C)=O + [O]c1ccccc1, 66.4
- N-O: CC([O])=O + [NH]COc1ccccc1, 57.5

C#Cc1cccc(C(=O)NCCO)c1:

- C-C: [C]#C + O=C(NCCO)c1c[c]ccc1, 139.8
- C-H: [C]#Cc1cccc(C(=O)NCCO)c1 + [H], 131.4
- C-H: C#Cc1[c]ccc(C(=O)NCCO)c1 + [H], 114.3
- C-H: C#Cc1c[c]cc(C(=O)NCCO)c1 + [H], 113.2
- C-H: C#Cc1[c]c(C(=O)NCCO)ccc1 + [H], 111.9
- C-H: C#Cc1cc[c]c(C(=O)NCCO)c1 + [H], 111.4
- N-H: C#Cc1cccc(C(=O)[N]CCO)c1 + [H], 106.0
- O-H: C#Cc1cccc(C(=O)NCC[O])c1 + [H], 105.8
- C-C: C#Cc1c[c]ccc1 + O=[C]NCCO, 102.0
- C-N: C#Cc1cccc(C([NH])=O)c1 + [CH2]CO, 97.0
- C-N: C#Cc1cccc([C]=O)c1 + [NH]CCO, 96.8
- C-O: C#Cc1cccc(C(=O)NC[CH2])c1 + [OH], 96.6
- C-H: C#Cc1cccc(C(=O)N[CH]CO)c1 + [H], 93.1
- C-H: C#Cc1cccc(C(=O)NC[CH]O)c1 + [H], 92.6
- C-C: C#Cc1cccc(C(=O)N[CH2])c1 + [CH2]O, 81.9